A distorted molecule, calculated positions (Å), displacements from the relaxed shape (Å), forces (kJ/mol/Å, ±0.9) and work on the way back, half of force times distance (kJ/mol). Atoms in the order of the SMILES, hydrogens last

## CC(=O)C[C@@H]1C=C[C@@H]([Si](C)(C)C)C=C1

atom  x (Å)   y (Å)   z (Å)   dx (Å)  dy (Å)  dz (Å)  Fx (kJ/mol/Å)  Fy (kJ/mol/Å)  Fz (kJ/mol/Å)  work (kJ/mol)
C1    2.759   3.044   3.369   0.000   0.000   0.000   -2.0           0.9            3.2            0.0
C2    2.473   2.221   2.140   0.000   0.000   0.000   2.5            -3.8           -5.3           0.0
O3    3.323   1.533   1.620   0.000   0.000   0.000   -2.8           2.0            3.1            0.0
C4    1.065   2.313   1.590   0.000   0.000   0.000   -2.7           1.6            3.0            0.0
C5    0.729   1.255   0.539   0.000   0.000   0.000   5.0            -2.4           -6.6           0.0
C6    -0.571  1.590   -0.136  0.000   0.000   0.000   -1.1           -17.8          5.5            0.0
C7    -1.543  0.703   -0.360  0.000   0.000   0.000   -14.3          -10.1          -32.1          0.0
C8    -1.427  -0.746  -0.012  0.000   0.000   0.000   -86.3          43.9           143.7          0.0
Si9   -1.646  -1.938  -1.347  -0.474  -0.165  0.247   817.2          324.3          -380.0         267.4
C10   -1.067  -3.578  -1.124  0.000   0.000   0.000   -83.1          -227.6         96.2           0.0
C11   0.406   -1.221  -2.420  0.000   0.000   0.000   -162.8         -55.8          85.7           0.0
C12   -2.630  -1.501  -2.732  0.000   0.000   0.000   -246.6         -4.5           -76.5          0.0
C13   -0.295  -0.995  0.933   0.000   0.000   0.000   3.3            -30.5          -14.0          0.0
C14   0.685   -0.115  1.158   0.000   0.000   0.000   -18.3          1.7            -10.2          0.0
H15   2.397   4.065   3.241   0.000   0.000   0.000   0.0            0.0            -0.2           0.0
H16   2.220   2.617   4.217   0.000   0.000   0.000   1.4            0.7            -1.4           0.0
H17   3.824   3.045   3.578   0.000   0.000   0.000   0.5            -0.2           0.0            0.0
H18   0.963   3.317   1.163   0.000   0.000   0.000   0.0            -1.1           0.0            0.0
H19   0.353   2.268   2.419   0.000   0.000   0.000   0.2            0.9            1.1            0.0
H20   1.541   1.280   -0.199  0.000   0.000   0.000   -5.2           -4.1           -0.2           0.0
H21   -0.713  2.621   -0.442  0.000   0.000   0.000   -3.6           -4.3           1.1            0.0
H22   -2.455  1.029   -0.847  0.000   0.000   0.000   2.0            1.9            -0.2           0.0
H23   -2.366  -1.104  0.425   0.000   0.000   0.000   -50.6          66.2           134.6          0.0
H24   -0.962  -4.205  -2.011  0.000   0.000   0.000   -18.9          37.4           -5.4           0.0
H25   -1.966  -3.902  -0.594  0.000   0.000   0.000   -4.3           -143.9         43.5           0.0
H26   -0.209  -3.769  -0.478  0.000   0.000   0.000   -16.9          48.3           -1.9           0.0
H27   1.260   -1.349  -1.754  0.000   0.000   0.000   -4.9           -6.8           12.9           0.0
H28   0.351   -0.167  -2.696  0.000   0.000   0.000   -13.9          5.7            3.1            0.0
H29   0.592   -1.799  -3.326  0.000   0.000   0.000   -11.7          -11.4          -2.9           0.0
H30   -2.705  -0.457  -3.039  0.000   0.000   0.000   26.4           -11.2          43.5           0.0
H31   -3.568  -1.778  -2.249  0.000   0.000   0.000   -127.4         16.3           -79.8          0.0
H32   -2.531  -2.105  -3.635  0.000   0.000   0.000   20.3           -13.9          35.5           0.0
H33   -0.261  -1.959  1.428   0.000   0.000   0.000   2.5            -0.4           1.2            0.0
H34   1.499   -0.378  1.822   0.000   0.000   0.000   -3.7           -2.0           -0.3           0.0

Sum of the work: 267.4 kJ/mol. Energy above the relaxed shape: 338.7 kJ/mol